## Deprotonation enthalpy by substituent, computed (gas phase, 298.15 K, ±0.6 kcal/mol)

substituent,molecule,product,deprotonation enthalpy (kcal/mol)
methylsulfonyl,CS(=O)(=O)CC(=O)COC(F)(F)F,CS(=O)(=O)[CH-]C(=O)COC(F)(F)F,330.9
isopropenyl,C=C(C)CC(=O)COC(F)(F)F,C=C(C)[CH-]C(=O)COC(F)(F)F,343.3
fluoromethyl,O=C(CCF)COC(F)(F)F,O=C([CH-]CF)COC(F)(F)F,344.8
acetoxy,CC(=O)OCC(=O)COC(F)(F)F,CC(=O)O[CH-]C(=O)COC(F)(F)F,349.0
hydroxy,O=C(CO)COC(F)(F)F,O=C([CH-]O)COC(F)(F)F,349.5
H,CC(=O)COC(F)(F)F,[CH2-]C(=O)COC(F)(F)F,355.8